Enthalpies of homolysis (calculated, gas phase, 298.15 K, ±0.6 kcal/mol)

NC(=O)CNC(=O)C(N)C(F)(F)F

bond,radicals formed,enthalpy of homolysis (kcal/mol)
C-C,NC(=O)CN[C]=O + N[CH]C(F)(F)F,79.6
C-C,N[C]=O + [CH2]NC(=O)C(N)C(F)(F)F,82.1
C-C,N[CH]C(=O)NCC(N)=O + F[C](F)F,83.5
C-H,N[C](C(=O)NCC(N)=O)C(F)(F)F + [H],84.8
C-H,NC(=O)[CH]NC(=O)C(N)C(F)(F)F + [H],85.9
C-N,NC(=O)CNC(=O)[CH]C(F)(F)F + [NH2],86.9
C-N,[CH2]C(N)=O + [NH]C(=O)C(N)C(F)(F)F,96.7
C-N,[NH]CC(N)=O + NC([C]=O)C(F)(F)F,98.8
C-N,[NH2] + NC(C(=O)NC[C]=O)C(F)(F)F,101.6
N-H,[NH]C(C(=O)NCC(N)=O)C(F)(F)F + [H],103.2
N-H,NC(=O)C[N]C(=O)C(N)C(F)(F)F + [H],111.0
N-H,[NH]C(=O)CNC(=O)C(N)C(F)(F)F + [H],114.7
C-F,NC(=O)CNC(=O)C(N)[C](F)F + [F],125.7

NC(=O)CNC(=O)C(N)C(N)=O

bond,radicals formed,enthalpy of homolysis (kcal/mol)
C-C,NC(=O)CN[C]=O + N[CH]C(N)=O,76.5
C-C,N[CH]C(=O)NCC(N)=O + N[C]=O,78.4
C-H,N[C](C(N)=O)C(=O)NCC(N)=O + [H],78.6
C-C,N[C]=O + [CH2]NC(=O)C(N)C(N)=O,80.7
C-N,NC(=O)[CH]C(=O)NCC(N)=O + [NH2],83.2
C-H,NC(=O)[CH]NC(=O)C(N)C(N)=O + [H],85.6
C-N,[CH2]C(N)=O + [NH]C(=O)C(N)C(N)=O,95.7
C-N,[NH2] + NC(=O)C(N)C(=O)NC[C]=O,100.5
N-H,[NH]C(C(N)=O)C(=O)NCC(N)=O + [H],101.1
C-N,[NH]CC(N)=O + NC(=O)C(N)[C]=O,103.2
C-N,NC(=O)CNC(=O)C(N)[C]=O + [NH2],105.4
N-H,NC(=O)C[N]C(=O)C(N)C(N)=O + [H],110.1
N-H,[NH]C(=O)CNC(=O)C(N)C(N)=O + [H],113.5
N-H,[NH]C(=O)C(N)C(=O)NCC(N)=O + [H],114.2